Deprotonation enthalpy by substituent, calculated (isolated molecules, 298.15 K, machine-learned potential, ±0.5 kcal/mol):

substituent: molecule | product | deprotonation enthalpy (kcal/mol)
carboxy: CS(=O)(=O)CNS(=O)(=O)CC(=O)O | CS(=O)(=O)[CH-]NS(=O)(=O)CC(=O)O | 344.7
mercapto: CS(=O)(=O)CNS(=O)(=O)CS | CS(=O)(=O)[CH-]NS(=O)(=O)CS | 347.1
hydroxymethyl: CS(=O)(=O)CNS(=O)(=O)CCO | CS(=O)(=O)[CH-]NS(=O)(=O)CCO | 347.6
amino: CS(=O)(=O)CNS(=O)(=O)CN | CS(=O)(=O)[CH-]NS(=O)(=O)CN | 350.3
methoxycarbonyl: COC(=O)CS(=O)(=O)NCS(C)(=O)=O | COC(=O)CS(=O)(=O)N[CH-]S(C)(=O)=O | 350.3
methyl: CCS(=O)(=O)NCS(C)(=O)=O | CCS(=O)(=O)N[CH-]S(C)(=O)=O | 352.0
methoxy: COCS(=O)(=O)NCS(C)(=O)=O | COCS(=O)(=O)N[CH-]S(C)(=O)=O | 352.4
cyclopropyl: CS(=O)(=O)CNS(=O)(=O)CC1CC1 | CS(=O)(=O)[CH-]NS(=O)(=O)CC1CC1 | 352.5